**Bond lengths and angles of O[C@@H](C[C@]12CCN[C@@H]1CNC2)C(F)(F)F, calculated (gas phase, atoms numbered as in the SMILES, hydrogens last)**

bond: length (Å)
O1-C2: 1.410
C2-C3: 1.515
C3-C4: 1.540
C4-C5: 1.524
C5-C6: 1.553
C6-N7: 1.494
N7-C8: 1.452
C8-C9: 1.513
C9-N10: 1.487
N10-C11: 1.491
C2-C12: 1.521
C12-F13: 1.345
C12-F14: 1.335
C12-F15: 1.331
C8-C4: 1.527
C11-C4: 1.523

angle: value (degrees)
O1-C2-C3: 109.5
O1-C2-C12: 109.6
C3-C2-C12: 111.1
C2-C3-C4: 113.9
C3-C4-C5: 112.1
C3-C4-C8: 110.4
C3-C4-C11: 110.3
C5-C4-C8: 98.1
C5-C4-C11: 124.8
C8-C4-C11: 98.5
C4-C5-C6: 101.7
C5-C6-N7: 106.2
C6-N7-C8: 104.2
N7-C8-C9: 125.2